Relaxed molecules: computed positions (Å); atoms in the order of the SMILES, hydrogens last

**N#Cc1ccc(/C=C\C(=O)CCCO)cc1**

29
N#Cc1ccc(/C=C\C(=O)CCCO)cc1
N 4.757 2.698 0.071
C 3.783 2.207 -0.320
C 2.576 1.603 -0.802
C 2.162 0.368 -0.301
C 0.993 -0.211 -0.769
C 0.213 0.438 -1.731
C -1.034 -0.144 -2.244
C -1.925 -0.900 -1.586
C -1.924 -1.286 -0.145
O -2.111 -2.449 0.156
C -1.844 -0.188 0.892
C -1.644 -0.683 2.317
C -0.215 -1.095 2.624
O 0.282 -2.096 1.749
C 0.655 1.661 -2.246
C 1.820 2.249 -1.783
H 2.758 -0.141 0.444
H 0.698 -1.174 -0.374
H -1.231 0.046 -3.294
H -2.744 -1.336 -2.146
H -1.081 0.537 0.604
H -2.799 0.341 0.805
H -1.922 0.110 3.014
H -2.317 -1.522 2.503
H 0.453 -0.240 2.508
H -0.149 -1.431 3.663
H -0.431 -2.718 1.576
H 0.071 2.158 -3.010
H 2.152 3.198 -2.176

**CS(=O)(=O)[C@H](N)C(=O)NCc1ccncc1**

29
CS(=O)(=O)[C@H](N)C(=O)NCc1ccncc1
C -1.194 -3.232 -1.641
S 0.442 -2.654 -1.343
O 1.356 -3.511 -2.045
O 0.622 -2.437 0.068
C 0.630 -1.012 -2.114
N 2.012 -0.623 -1.964
C -0.351 -0.038 -1.473
O -1.544 -0.295 -1.435
N 0.208 1.075 -0.969
C -0.556 2.029 -0.199
C -0.342 1.892 1.289
C -0.438 3.006 2.116
C -0.270 2.848 3.486
N -0.015 1.676 4.071
C 0.075 0.613 3.267
C -0.079 0.665 1.886
H -1.900 -2.573 -1.151
H -1.209 -4.238 -1.224
H -1.359 -3.266 -2.713
H 0.376 -1.121 -3.167
H 2.593 -1.165 -2.589
H 2.326 -0.827 -1.021
H 1.201 1.182 -1.091
H -0.300 3.039 -0.518
H -1.604 1.854 -0.437
H -0.635 3.987 1.705
H -0.338 3.704 4.144
H 0.282 -0.333 3.751
H 0.011 -0.243 1.304

**CC(=O)Oc1cccc(CCl)c1**

21
CC(=O)Oc1cccc(CCl)c1
C 1.243 -1.084 -3.539
C 0.506 -1.018 -2.237
O -0.081 -1.918 -1.708
O 0.588 0.242 -1.720
C -0.037 0.483 -0.501
C -1.001 1.476 -0.463
C -1.599 1.789 0.752
C -1.233 1.109 1.906
C -0.260 0.113 1.855
C 0.147 -0.614 3.096
Cl 1.497 0.232 3.930
C 0.346 -0.200 0.642
H 2.274 -0.767 -3.394
H 1.207 -2.098 -3.920
H 0.785 -0.400 -4.250
H -1.271 1.990 -1.374
H -2.352 2.562 0.796
H -1.697 1.354 2.853
H 0.505 -1.614 2.876
H -0.666 -0.667 3.814
H 1.101 -0.969 0.586

**C#CCCN(C)/C=C/S(C)(=O)=O**

25
C#CCCN(C)/C=C/S(C)(=O)=O
C 1.402 -0.077 -2.752
C 0.233 0.210 -2.804
C -1.178 0.579 -2.746
C -1.534 1.197 -1.387
N -1.280 0.315 -0.268
C -2.098 -0.872 -0.149
C -0.061 0.327 0.320
C 0.446 -0.625 1.135
S 2.053 -0.422 1.731
C 1.867 -0.056 3.452
O 2.632 0.742 1.114
O 2.728 -1.686 1.650
H 2.432 -0.332 -2.697
H -1.796 -0.304 -2.925
H -1.414 1.296 -3.533
H -0.950 2.103 -1.239
H -2.590 1.470 -1.384
H -2.243 -1.114 0.903
H -3.071 -0.679 -0.596
H -1.640 -1.734 -0.643
H 0.550 1.195 0.107
H -0.026 -1.567 1.366
H 1.337 -0.875 3.931
H 2.873 0.031 3.856
H 1.326 0.879 3.559